Relaxed molecules: calculated positions (Å); atoms in the order of the SMILES, hydrogens last

CC/C=C/C=C\CO

{"atoms": ["C", "C", "C", "C", "C", "C", "C", "O", "H", "H", "H", "H", "H", "H", "H", "H", "H", "H", "H", "H"],
 "positions": [[-2.837, -1.9, -0.688], [-1.856, -1.561, 0.433], [-0.487, -1.271, -0.09], [0.156, -0.103, 0.054], [1.486, 0.133, -0.482], [2.201, 1.267, -0.396], [1.787, 2.524, 0.297], [2.685, 2.856, 1.353], [-3.82, -2.143, -0.289], [-2.943, -1.06, -1.373], [-2.485, -2.756, -1.264], [-2.217, -0.702, 1.0], [-1.807, -2.404, 1.128], [0.002, -2.069, -0.643], [-0.335, 0.695, 0.598], [1.931, -0.707, -1.005], [3.191, 1.289, -0.836], [0.764, 2.46, 0.669], [1.835, 3.366, -0.392], [2.753, 2.088, 1.924]]}

Bonds of each atom but hydrogen, with their lengths:
C1: C2 1.528, H9 1.088, H10 1.089, H11 1.090
C2: C1 1.528, C3 1.494, H12 1.091, H13 1.094
C3: C2 1.494, C4 1.341, H14 1.087
C4: C3 1.341, C5 1.453, H15 1.083
C5: C4 1.453, C6 1.343, H16 1.085
C6: C5 1.343, C7 1.494, H17 1.084
C7: C6 1.494, O8 1.425, H18 1.090, H19 1.089
O8: C7 1.425, H20 0.959

CO/N=C/C=C\CC(=O)O

{"atoms": ["C", "O", "N", "C", "C", "C", "C", "C", "O", "O", "H", "H", "H", "H", "H", "H", "H", "H", "H"],
 "positions": [[0.626, -0.971, 2.806], [1.247, -1.378, 1.592], [0.8, -0.56, 0.568], [1.39, -0.818, -0.54], [1.055, -0.098, -1.762], [-0.143, 0.409, -2.096], [-1.41, 0.33, -1.3], [-1.625, 1.599, -0.478], [-2.401, 2.457, -0.791], [-0.871, 1.695, 0.624], [0.899, 0.053, 3.054], [1.0, -1.651, 3.564], [-0.458, -1.057, 2.729], [2.174, -1.569, -0.558], [1.866, 0.001, -2.47], [-0.212, 0.931, -3.042], [-1.381, -0.526, -0.627], [-2.261, 0.245, -1.968], [-0.294, 0.907, 0.699]]}

Bonds of each atom but hydrogen, with their lengths:
C1: O2 1.423, H11 1.088, H12 1.085, H13 1.090
O2: C1 1.423, N3 1.385
N3: O2 1.385, C4 1.282
C4: N3 1.282, C5 1.457, H14 1.086
C5: C4 1.457, C6 1.343, H15 1.081
C6: C5 1.343, C7 1.498, H16 1.083
C7: C6 1.498, C8 1.527, H17 1.089, H18 1.085
C8: C7 1.527, O9 1.198, O10 1.339
O9: C8 1.198
O10: C8 1.339, H19 0.980

COc1ccc(/C=N/OC(=O)CCC(=O)O)cc1

{"atoms": ["C", "O", "C", "C", "C", "C", "C", "N", "O", "C", "O", "C", "C", "C", "O", "O", "C", "C", "H", "H", "H", "H", "H", "H", "H", "H", "H", "H", "H", "H", "H"],
 "positions": [[-3.113, 5.332, -1.357], [-1.852, 4.691, -1.436], [-1.772, 3.425, -0.964], [-0.512, 2.821, -1.069], [-0.322, 1.529, -0.626], [-1.385, 0.806, -0.065], [-1.235, -0.566, 0.404], [-0.124, -1.185, 0.282], [-0.271, -2.489, 0.808], [0.86, -3.248, 0.719], [0.798, -4.378, 1.108], [2.093, -2.612, 0.131], [3.254, -3.586, 0.171], [3.719, -3.836, 1.579], [3.469, -3.143, 2.531], [4.499, -4.931, 1.658], [-2.629, 1.42, 0.041], [-2.835, 2.723, -0.405], [-2.972, 6.317, -1.787], [-3.438, 5.429, -0.321], [-3.866, 4.787, -1.928], [0.296, 3.391, -1.502], [0.65, 1.064, -0.709], [-2.09, -1.061, 0.857], [2.32, -1.706, 0.687], [1.871, -2.305, -0.89], [2.996, -4.539, -0.283], [4.104, -3.182, -0.38], [4.759, -5.012, 2.585], [-3.457, 0.873, 0.474], [-3.813, 3.168, -0.312]]}

Bonds of each atom but hydrogen, with their lengths:
C1: O2 1.417, H19 1.084, H20 1.090, H21 1.091
O2: C1 1.417, C3 1.353
C3: O2 1.353, C4 1.401, C18 1.391
C4: C3 1.401, C5 1.379, H22 1.079
C5: C4 1.379, C6 1.403, H23 1.081
C6: C5 1.403, C7 1.458, C17 1.391
C7: C6 1.458, N8 1.278, H24 1.087
N8: C7 1.278, O9 1.414
O9: N8 1.414, C10 1.365
C10: O9 1.365, O11 1.197, C12 1.507
O11: C10 1.197
C12: C10 1.507, C13 1.516, H25 1.087, H26 1.089
C13: C12 1.516, C14 1.504, H27 1.087, H28 1.091
C14: C13 1.504, O15 1.204, O16 1.347
O15: C14 1.204
O16: C14 1.347, H29 0.966
C17: C6 1.391, C18 1.393, H30 1.083
C18: C3 1.391, C17 1.393, H31 1.078

OC[C@@H](CF)Cc1cccs1

{"atoms": ["O", "C", "C", "C", "F", "C", "C", "C", "C", "C", "S", "H", "H", "H", "H", "H", "H", "H", "H", "H", "H", "H"],
 "positions": [[1.42, -1.689, 0.59], [0.905, -1.287, -0.677], [-0.599, -1.141, -0.543], [-1.256, -2.477, -0.272], [-1.016, -3.347, -1.33], [-0.982, -0.161, 0.575], [-0.401, 1.205, 0.387], [0.693, 1.745, 1.001], [1.001, 3.057, 0.542], [0.134, 3.49, -0.418], [-1.057, 2.307, -0.762], [2.344, -1.911, 0.481], [1.338, -0.33, -0.979], [1.128, -2.035, -1.439], [-0.978, -0.762, -1.496], [-2.337, -2.37, -0.177], [-0.85, -2.934, 0.628], [-0.623, -0.552, 1.527], [-2.07, -0.1, 0.636], [1.259, 1.209, 1.748], [1.825, 3.65, 0.909], [0.124, 4.436, -0.931]]}

Bonds of each atom but hydrogen, with their lengths:
O1: C2 1.426, H12 0.957
C2: O1 1.426, C3 1.517, H13 1.093, H14 1.091
C3: C2 1.517, C4 1.513, C6 1.535, H15 1.093
C4: C3 1.513, F5 1.391, H16 1.090, H17 1.088
F5: C4 1.391
C6: C3 1.535, C7 1.496, H18 1.090, H19 1.091
C7: C6 1.496, C8 1.366, S11 1.722
C8: C7 1.366, C9 1.424, H20 1.080
C9: C8 1.424, C10 1.364, H21 1.079
C10: C9 1.364, S11 1.714, H22 1.076
S11: C7 1.722, C10 1.714